# Tautomeric equilibria, calculated (gas phase, 298.15 K, from a machine-learned potential, ±0.02 eV)

| tautomer A | tautomer B | ΔH (A to B) (eV) | ΔG (A to B) (eV) |
| --- | --- | --- | --- |
| CS(=O)CC(=S)OCN | CS(=O)C=C(S)OCN | 0.630 | 0.601 |
| CS(=O)CC(=S)OCc1ccc(C#N)cc1 | CS(=O)C=C(S)OCc1ccc(C#N)cc1 | 0.680 | 0.664 |
| CS(=O)COC(=S)CC(=O)O | CS(=O)COC(=S)C=C(O)O | 0.289 | 0.331 |
| CS(=O)COC(=S)CC(=O)O | CS(=O)COC(S)=CC(=O)O | 0.330 | 0.344 |